Enthalpies of isomers (calculated, gas phase, 298.15 K):

**C13H23NS (±0.7 kcal/mol)**

| isomer | relative enthalpy (kcal/mol) |
| --- | --- |
| C1CSCC[C@H]2[C@H](C1)C[C@@H]1CCCN[C@@H]12 | 0.0 |
| C=C[C@H](N[C@H]1CCSC1)[C@H]1CCC[C@@H]1C | 13.4 |
| C1CCC(CS[C@]23CNCC[C@H]2C3)CC1 | 16.9 |

**C13H24N2O3S2 (±0.3 kcal/mol)**

| isomer | relative enthalpy (kcal/mol) |
| --- | --- |
| CS(=O)(=O)[C@]12CCC[C@]13NCS[C@@H](CCO)[C@H]3CCN2 | 0.0 |
| CS(=O)(=O)[C@]12CCC[C@]13NCS[C@@H](CCO)[C@@H]3CCN2 | 3.3 |
| CS(=O)(=O)[C@]12CCC[C@@]13NCS[C@H](CCO)[C@H]3CCN2 | 3.6 |
| CS(=O)(=O)[C@]12CCC[C@@]13NCS[C@H](CCO)[C@@H]3CCN2 | 28.7 |

**C14H24OS (±0.3 kcal/mol)**

| isomer | relative enthalpy (kcal/mol) |
| --- | --- |
| C1CC[C@H]2CC[C@H]3CSCC[C@@H]3C[C@@H]2OC1 | 0.0 |
| C1CC[C@H]2CC[C@H]3CSCC[C@H]3C[C@@H]2OC1 | 1.3 |
| C1CC[C@H]2CC[C@H]3CSCC[C@@H]3C[C@H]2OC1 | 1.9 |
| C1CC[C@H]2CC[C@H]3CSCC[C@H]3C[C@H]2OC1 | 3.5 |

**C13H14N2O2S (±0.3 kcal/mol)**

| isomer | relative enthalpy (kcal/mol) |
| --- | --- |
| C=C[C@H](N/C=C/c1ccc(C#N)cc1)S(C)(=O)=O | 0.0 |
| C=C[C@H](N/C=C\c1ccc(C#N)cc1)S(C)(=O)=O | 0.1 |

**C12H14S (±0.2 kcal/mol)**

| isomer | relative enthalpy (kcal/mol) |
| --- | --- |
| C=CC[C@H]1C[C@H]1/C=C/c1cccs1 | 0.0 |
| C=CC[C@H]1C[C@@H]1/C=C\c1cccs1 | 0.4 |
| C=CC[C@H]1C[C@@H]1/C=C/c1cccs1 | 0.6 |
| C=CC[C@H]1C[C@H]1/C=C\c1cccs1 | 0.7 |

**C6H4F3NO3 (±0.6 kcal/mol)**

| isomer | relative enthalpy (kcal/mol) |
| --- | --- |
| CC(=O)Oc1nc(C(F)(F)F)co1 | 0.0 |
| CC(=O)Oc1coc(C(F)(F)F)n1 | 3.6 |
| COC(=O)c1coc(C(F)(F)F)n1 | 5.7 |
| CC(=O)Oc1cc(C(F)(F)F)on1 | 27.4 |

**C4H9NO2 (±0.17 kcal/mol)**

| isomer | relative enthalpy (kcal/mol) |
| --- | --- |
| OC[C@H]1N[C@@H]1CO | 0.0 |
| OC[C@H]1N[C@H]1CO | 1.0 |

**C15H27F2NS2 (±0.3 kcal/mol)**

| isomer | relative enthalpy (kcal/mol) |
| --- | --- |
| CN(C)[C@H]1CC[C@H]2CC(C)(C)CS[C@]2(C(F)F)CCS1 | 0.0 |
| CN(C)[C@H]1CC[C@@H]2CC(C)(C)CS[C@]2(C(F)F)CCS1 | 0.2 |
| CN(C)[C@H]1CC[C@@H]2CC(C)(C)CS[C@@]2(C(F)F)CCS1 | 1.2 |
| CN(C)[C@H]1CC[C@H]2CC(C)(C)CS[C@@]2(C(F)F)CCS1 | 2.9 |